# Bonds broken and formed (calculated, isolated molecules, 298.15 K, bond dissociation enthalpies in kcal/mol, ±0.6 kcal/mol)

CC(C)c1cccc(NCCN)c1 + hydrogen fluoride, F → CC(C)c1cccc(F)c1 + NCCN: ΔH 11.2 kcal/mol
  broken: C-N in CC(C)c1cccc(NCCN)c1 100.9, F-H in hydrogen fluoride, F 136.3
  formed: C-F in CC(C)c1cccc(F)c1 126.6, N-H in NCCN 99.4